Bonds broken and formed, calculated (isolated molecules, 298.15 K, bond dissociation enthalpies in kJ/mol, machine-learned potential, ±2 kJ/mol):

CC#CCC(Cl)C=O + water (O) → CC#CC(O)C(Cl)C=O + hydrogen ([H][H]): ΔH 87.0 kJ/mol
  broken: C-H in CC#CCC(Cl)C=O 371.1, O-H in water (O) 496.4
  formed: C-O in CC#CC(O)C(Cl)C=O 345.1, H-H in hydrogen ([H][H]) 435.4